**Tautomeric equilibria (computed, isolated molecules, 298.15 K, from a machine-learned potential, ±3 kJ/mol)**

tautomer A,tautomer B,ΔH (A to B) (kJ/mol),ΔG (A to B) (kJ/mol)
CC(O)=CNS(=O)(=O)c1cccc(CN)c1,CC(=O)CNS(=O)(=O)c1cccc(CN)c1,-29.6,-31.6
C=C(O)CNS(=O)(=O)c1cccc(CN)c1,CC(=O)CNS(=O)(=O)c1cccc(CN)c1,-54.1,-56.1
O=C1C=NC=CC1CO,OCc1ccncc1O,-96.6,-94.2